Computed forces (eV/Å, ±0.009) and positions (Å), a distorted molecule. Atoms in the order of the SMILES, hydrogens last

# COC(=O)[C@H]1C=C[C@H](CCl)C=C1

Energy above the relaxed shape: 0.48 eV

C1: force (-0.65, -1.46, 1.78); at (-3.40, 0.84, -2.19)
O2: force (0.66, 1.74, -0.60); at (-2.40, -0.04, -1.57)
C3: force (-2.00, -3.21, 0.49); at (-1.16, 0.60, -1.49)
O4: force (0.33, 3.04, -1.11); at (-0.93, 1.67, -1.89)
C5: force (1.14, -1.15, 0.88); at (-0.20, -0.33, -0.86)
C6: force (1.46, 1.21, 0.65); at (1.19, 0.20, -0.90)
C7: force (-2.22, -1.38, -0.96); at (1.98, 0.43, 0.18)
C8: force (-0.75, 1.68, 1.68); at (1.56, 0.04, 1.55)
C9: force (0.38, 0.71, -1.41); at (2.56, -0.92, 2.19)
Cl10: force (-0.34, -0.22, 1.12); at (2.33, -1.19, 3.88)
C11: force (1.85, 0.68, 0.21); at (0.14, -0.50, 1.60)
C12: force (-1.70, -1.06, -1.51); at (-0.62, -0.65, 0.56)
H13: force (0.44, 0.28, -0.84); at (-3.15, 1.09, -3.19)
H14: force (0.22, 0.62, -0.13); at (-4.29, 0.19, -2.16)
H15: force (0.08, -0.25, -0.31); at (-3.55, 1.73, -1.56)
H16: force (-0.27, 0.20, 0.25); at (-0.21, -1.26, -1.46)
H17: force (-0.22, -0.24, 0.14); at (1.57, 0.56, -1.86)
H18: force (1.10, 0.52, -0.25); at (2.94, 0.84, 0.07)
H19: force (0.04, -1.26, -0.93); at (1.57, 0.99, 2.22)
H20: force (0.17, -0.44, 0.01); at (2.50, -1.86, 1.66)
H21: force (-0.02, -0.23, -0.07); at (3.56, -0.49, 2.08)
H22: force (-0.35, -0.34, 1.03); at (-0.22, -0.75, 2.56)
H23: force (0.64, 0.56, -0.11); at (-1.62, -1.13, 0.68)